Computed positions (Å), relaxed molecules. Atoms in the order of the SMILES, hydrogens last

11
C4H5NS
C -1.327 0.721 -0.744
C -0.026 0.183 -0.234
S 1.357 0.737 -1.140
C 0.026 -0.646 0.826
C 1.252 -1.165 1.326
N 2.272 -1.569 1.702
H -1.332 1.810 -0.702
H -1.480 0.430 -1.783
H -2.154 0.342 -0.149
H 2.295 0.095 -0.431
H -0.884 -0.937 1.329

Bonds of each atom but hydrogen, with their lengths:
C1: C2 1.497, H7 1.090, H8 1.090, H9 1.087
C2: C1 1.497, S3 1.744, C4 1.347
S3: C2 1.744, H10 1.340
C4: C2 1.347, C5 1.422, H11 1.080
C5: C4 1.422, N6 1.160
N6: C5 1.160

Double bond: C2=C4
Triple bond: C5#N6

SMILES: C/C(S)=C/C#N


25
C7H14N2O2
C -1.114 -0.944 -2.135
N -0.430 0.333 -2.011
C -0.412 1.020 -3.290
C -1.073 1.154 -1.006
C -0.870 0.660 0.411
O -1.743 0.910 1.254
C 0.345 -0.040 0.746
C 0.557 -0.476 2.017
O -0.313 -0.279 2.999
C 1.787 -1.216 2.455
N 2.499 -0.598 3.566
H -2.161 -0.820 -2.452
H -0.601 -1.561 -2.870
H -1.104 -1.467 -1.180
H 0.138 1.955 -3.199
H 0.088 0.396 -4.029
H -1.424 1.245 -3.658
H -2.157 1.260 -1.164
H -0.641 2.158 -1.045
H 1.076 -0.224 -0.025
H -1.067 0.227 2.596
H 2.462 -1.317 1.607
H 1.485 -2.219 2.760
H 2.801 0.333 3.306
H 1.868 -0.487 4.349

Bonds of each atom but hydrogen, with their lengths:
C1: N2 1.454, H12 1.101, H13 1.088, H14 1.089
N2: C1 1.454, C3 1.452, C4 1.448
C3: N2 1.452, H15 1.089, H16 1.089, H17 1.100
C4: N2 1.448, C5 1.514, H18 1.101, H19 1.094
C5: C4 1.514, O6 1.239, C7 1.442
O6: C5 1.239
C7: C5 1.442, C8 1.360, H20 1.078
C8: C7 1.360, O9 1.327, C10 1.501
O9: C8 1.327, H21 0.993
C10: C8 1.501, N11 1.457, H22 1.089, H23 1.091
N11: C10 1.457, H24 1.013, H25 1.012

Double bonds: C5=O6, C7=C8

SMILES: CN(C)CC(=O)/C=C(\O)CN